Bonds broken and formed, calculated (gas phase, 298.15 K, bond dissociation enthalpies in kJ/mol, machine-learned potential, ±2 kJ/mol)

NCC(=O)C(=O)[N+](=O)[O-] + Br -> NCBr + O=CC(=O)[N+](=O)[O-]: ΔH 47 kJ/mol
  broken: C-C in NCC(=O)C(=O)[N+](=O)[O-] 306, Br-H in Br 365
  formed: C-Br in NCBr 285, C-H in O=CC(=O)[N+](=O)[O-] 339